Bonds broken and formed (computed, isolated molecules, 298.15 K, bond dissociation enthalpies in kcal/mol, ±0.6 kcal/mol)

C=CC(OC=Cc1ccc(C#N)cc1)B(O)O + water, O → N#Cc1ccc(C=CO)cc1 + C=CC(O)B(O)O: ΔH 2.8 kcal/mol
  broken: C-O in C=CC(OC=Cc1ccc(C#N)cc1)B(O)O 96.4, O-H in water, O 118.6
  formed: C-O in N#Cc1ccc(C=CO)cc1 109.3, O-H in C=CC(O)B(O)O 102.9

CC(=O)OC1CC(N(C)C)CCC1=O + hydrogen, [H][H] → CN(C)C1CCC(=O)C(OC=O)C1 + methane, C: ΔH -4.8 kcal/mol
  broken: C-C in CC(=O)OC1CC(N(C)C)CCC1=O 94.2, H-H in hydrogen, [H][H] 104.1
  formed: C-H in CN(C)C1CCC(=O)C(OC=O)C1 98.4, C-H in methane, C 104.7